Calculated isomers (gas phase, 298.15 K)

C2H6B2O4 (±0.008 eV):

| isomer | enthalpy above the lowest of these (eV) |
| --- | --- |
| OB(O)/C=C\B(O)O | 0.000 |
| OB(O)/C=C/B(O)O | 0.063 |

C14H27N3O2S (±0.013 eV):

| isomer | enthalpy above the lowest of these (eV) |
| --- | --- |
| CN[C@@H]1CCC[C@H]2O[C@@H](CN)S[C@@]12OC1(N)CCCC1 | 0.000 |
| CN[C@@H]1CCC[C@@H]2O[C@H](CN)S[C@]21OC1(N)CCCC1 | 0.113 |
| CN[C@@H]1CCC[C@@H]2O[C@H](CN)S[C@@]21OC1(N)CCCC1 | 0.136 |
| CN[C@@H]1CCC[C@@H]2O[C@@H](CN)S[C@@]21OC1(N)CCCC1 | 0.213 |

C13H24ClNO2S (±0.012 eV):

| isomer | enthalpy above the lowest of these (eV) |
| --- | --- |
| C[C@]1(CN)CC[C@H](S[C@@H]2CC[C@](Cl)(CO)O2)CC1 | 0.000 |
| C[C@]1(CN)CC[C@H](S[C@@H]2CC[C@@](Cl)(CO)O2)CC1 | 0.014 |
| C[C@]1(CN)CC[C@@H](S[C@@H]2CC[C@@](Cl)(CO)O2)CC1 | 0.030 |

C12H23NO4S (±0.03 eV):

| isomer | enthalpy above the lowest of these (eV) |
| --- | --- |
| C[C@@H](O[C@H]1CCCO[C@@H]2CCCC[C@@H]12)S(N)(=O)=O | 0.000 |
| CC(C)C1(C(C)C)[C@H](C=O)COC[C@@H]1S(N)(=O)=O | 0.896 |